Calculated positions (Å), a relaxed molecule. Atoms in the order of the SMILES, hydrogens last

C#C/C=C/C=C\C=C/c1ccc(C(F)(F)F)cc1

Bonds of each atom but hydrogen, with their lengths:
C1: C2 1.209, H19 1.061
C2: C1 1.209, C3 1.420
C3: C2 1.420, C4 1.349, H20 1.084
C4: C3 1.349, C5 1.443, H21 1.081
C5: C4 1.443, C6 1.354, H22 1.084
C6: C5 1.354, C7 1.448, H23 1.082
C7: C6 1.448, C8 1.349, H24 1.083
C8: C7 1.349, C9 1.469, H25 1.084
C9: C8 1.469, C10 1.400, C18 1.398
C10: C9 1.400, C11 1.387, H26 1.081
C11: C10 1.387, C12 1.392, H27 1.080
C12: C11 1.392, C13 1.499, C17 1.388
C13: C12 1.499, F14 1.336, F15 1.341, F16 1.339
F14: C13 1.336
F15: C13 1.341
F16: C13 1.339
C17: C12 1.388, C18 1.388, H28 1.081
C18: C9 1.398, C17 1.388, H29 1.080

Double bonds: C3=C4, C5=C6, C7=C8
Triple bond: C1#C2
Aromatic bonds: C9:C10, C9:C18, C10:C11, C11:C12, C12:C17, C17:C18

Angles: C1–C2–C3 179°, C2–C3–C4 123°, C3–C4–C5 122°, C4–C5–C6 126°, C5–C6–C7 125°, C6–C7–C8 126°, C7–C8–C9 127°, C8–C9–C10 122°, C8–C9–C18 119°, C10–C9–C18 118°, C9–C10–C11 121°, C10–C11–C12 120°, C11–C12–C13 119°, C11–C12–C17 120°, C13–C12–C17 121°, C12–C13–F14 112°, C12–C13–F15 112°, C12–C13–F16 112°, F14–C13–F15 107°, F14–C13–F16 107°, F15–C13–F16 107°, C12–C17–C18 120°, C9–C18–C17 121°

Positions:
C1 -4.311 5.946 -0.124
C2 -3.889 4.907 0.328
C3 -3.411 3.688 0.878
C4 -2.362 3.008 0.371
C5 -1.891 1.775 0.954
C6 -0.833 1.045 0.530
C7 0.055 1.411 -0.553
C8 1.047 0.651 -1.060
C9 1.376 -0.735 -0.703
C10 0.394 -1.706 -0.474
C11 0.745 -3.008 -0.150
C12 2.089 -3.359 -0.053
C13 2.446 -4.762 0.337
F14 3.728 -5.045 0.091
F15 2.241 -4.978 1.645
F16 1.705 -5.663 -0.320
C17 3.078 -2.415 -0.294
C18 2.719 -1.116 -0.627
H19 -4.675 6.859 -0.523
H20 -3.927 3.304 1.750
H21 -1.864 3.405 -0.503
H22 -2.447 1.412 1.811
H23 -0.606 0.134 1.067
H24 -0.045 2.410 -0.958
H25 1.701 1.108 -1.794
H26 -0.650 -1.447 -0.586
H27 -0.020 -3.753 0.012
H28 4.120 -2.694 -0.231
H29 3.488 -0.383 -0.824